## Reaction enthalpies from bond strengths (calculated, isolated molecules, 298.15 K, bond dissociation enthalpies in kcal/mol, ±0.6 kcal/mol)

C=C(O)Cc1ccc(C(F)(F)F)cc1 + N (ammonia) -> NC(F)(F)F + C=C(O)Cc1ccccc1: ΔH 0.9 kcal/mol
  broken: C-C in C=C(O)Cc1ccc(C(F)(F)F)cc1 110.9, N-H in N (ammonia) 107.2
  formed: C-N in NC(F)(F)F 104.3, C-H in C=C(O)Cc1ccccc1 112.9

C#Cc1cncc(C(=O)OC)c1 + S (hydrogen sulfide) -> COC(=O)S + C#Cc1cccnc1 (3-ethynylpyridine): ΔH 5.6 kcal/mol
  broken: C-C in C#Cc1cncc(C(=O)OC)c1 107.3, S-H in S (hydrogen sulfide) 90.9
  formed: C-S in COC(=O)S 79.3, C-H in C#Cc1cccnc1 (3-ethynylpyridine) 113.3